Bonds broken and formed, calculated (isolated molecules, 298.15 K, bond dissociation enthalpies in kJ/mol, ±2 kJ/mol)

CCCC(O)CC(=O)O + S (hydrogen sulfide) -> CS (methanethiol) + CCC(O)CC(=O)O
Broken: C-C in CCCC(O)CC(=O)O 374.9, S-H in S (hydrogen sulfide) 380.5
Formed: C-S in CS (methanethiol) 311.1, C-H in CCC(O)CC(=O)O 425.3
ΔH = 755.4 - 736.4 = 19.0 kJ/mol

C1CC2CCC2CO1 + O (water) -> OC1CC2CCOCC12 + [H][H] (hydrogen)
Broken: C-H in C1CC2CCC2CO1 423.8, O-H in O (water) 496.4
Formed: C-O in OC1CC2CCOCC12 413.0, H-H in [H][H] (hydrogen) 435.4
ΔH = 920.2 - 848.4 = 71.8 kJ/mol